**Isomers, calculated (isolated molecules, 298.15 K)**

**C6H17NSi2 (±0.19 kcal/mol)**

isomer,enthalpy above the lowest of these (kcal/mol)
C/N=C(\C[SiH3])[Si](C)(C)C,0.0
C/N=C(/C[SiH3])[Si](C)(C)C,0.9

**C12H18O3 (±0.7 kcal/mol)**

isomer,enthalpy above the lowest of these (kcal/mol)
COC(CO)(CCc1ccccc1)OC,19.6
C=C[C@@H](CC(C)=O)OC(=O)CC1CCC1,25.0
COCCOCOCc1ccc(C)cc1,30.6
COC(Cc1ccc(C)cc1)(OC)OC,20.5
OCCC[C@@H](O)[C@H](O)Cc1ccccc1,2.3
CCCOCOCc1ccc(OC)cc1,27.8
O=C(CC1CCC1)OC(=O)CC1CCC1,25.2
COC(CCO)(Cc1ccccc1)OC,19.1
C=C[C@@H](OC/C=C/C1CCC1)C(=O)OC,56.3
COc1ccc(CC(O)(O)C(C)C)cc1,0.1
CC(=O)O[C@@H](Cc1ccco1)C(C)(C)C,0.0
COCC(Cc1ccccc1)(OC)OC,30.3